Geometry, computed (isolated molecules, Å, at the energy minimum)

48
C14H25ClN6O2
C 1.5781 -0.5088 2.3478
H 6.2793 -0.7060 4.2805
H 1.8511 -1.3032 -0.3152
C -2.8171 -0.2007 -0.3170
H -2.0131 1.7410 -0.6919
H -4.0258 3.1442 -2.8662
H -4.0146 0.7157 -2.5033
C -2.3940 0.9047 -1.2822
H 2.2869 1.2115 1.3716
H -2.9334 2.2664 -3.7094
C 3.2061 -0.2455 4.0790
H -2.5573 0.1884 -3.9274
C -1.7241 -0.3300 -3.4471
N 4.3296 -0.4176 3.4268
H -0.4546 -1.6149 0.7566
H -3.8679 -0.0404 -0.0719
C 0.0986 -0.1955 2.2581
H -2.1047 0.8504 1.3920
N 4.7315 -0.4524 5.6620
H -0.2603 0.4726 -4.7939
H -2.0986 -1.3114 -3.1380
O 1.9646 -0.0249 3.6299
C -2.0171 -0.1617 0.9838
C 1.7337 -0.2316 -0.1360
N 3.4100 -0.2653 5.4042
H -2.7490 -1.1871 -0.7856
C 5.2296 -0.5444 4.4480
H 0.0034 0.8790 2.4422
H 0.1395 1.2032 -0.2013
H 0.6760 -1.0250 -3.2042
H -2.4844 -0.8263 1.7144
N -0.2202 -0.3411 -1.5572
H 3.3937 -0.1543 1.2600
H 2.2712 0.2806 -0.9336
H -0.4212 -0.7129 3.0649
C 2.3477 0.1312 1.2079
O 0.4215 -1.3489 -4.0807
H 2.7392 -0.1701 6.1434
C -0.6378 -0.5152 -4.5002
N -3.5713 1.4456 -1.9543
H -0.5635 -1.2913 -1.4605
N -3.2100 2.5564 -2.7765
C 0.2505 0.1140 -0.2451
C -1.2510 0.4607 -2.2285
H -0.7634 1.3704 -2.5931
H -1.0637 -0.9805 -5.3885
C -0.5331 -0.5312 0.9087
Cl 1.8092 -2.2973 2.3268
SMILES: NN[C@H]1CC[C@@H]2C[C@](Cl)(Oc3ncn[nH]3)CC[C@H]2N[C@H]1CCO

48
C14H25ClN6O2
C 0.5248 0.2383 -2.8247
H -1.4622 -2.5336 1.4465
N -0.5888 -3.6707 2.7840
H 1.9314 -1.2214 -2.1641
Cl -0.0382 -0.8357 -4.1518
H -2.1236 -0.4882 -2.2772
H -0.2257 1.8318 -1.6710
H 0.1206 0.7248 2.4516
H -1.9812 -0.2416 3.5397
H 1.7909 -0.8398 1.1777
N 2.0845 2.4003 -1.6120
H -2.4386 0.8514 -1.1773
C 2.1749 1.9854 -2.8542
H 0.4088 -1.3106 3.2922
C -1.9457 0.2265 2.5541
H 1.5905 0.0898 -1.0097
O 1.5088 1.0370 -3.5102
H 0.1246 -3.2242 0.2251
H 1.8509 -2.4433 1.8663
C -0.6408 1.0739 -2.3348
H -2.7023 -0.2770 1.9497
N -1.0363 -2.3886 2.3507
C -0.5519 0.0198 1.9495
H -2.6844 3.2156 1.5605
H -0.8879 1.2658 0.4156
N 3.6742 3.6049 -2.6999
C 3.0266 3.3919 -1.5769
H -0.5841 -3.6630 3.7949
H -1.5586 2.1964 3.3137
H -0.3508 -2.1241 -1.7586
C 0.7840 -2.3766 0.0189
C 0.1097 -1.4687 -1.0134
C 0.0193 -1.3760 2.2717
O -2.4368 2.2984 1.4352
H 0.3624 -3.8536 2.4780
H -1.7873 -1.2088 -0.0086
C 1.1964 -1.7389 1.3468
H 3.3940 2.5829 -4.4806
C -1.6541 0.2116 -1.5845
H -1.1040 1.5726 -3.1856
H 3.2302 3.9658 -0.6907
C -1.0038 -0.5728 -0.4439
H -3.2744 1.7573 3.2528
C 1.1474 -0.6014 -1.7273
C -2.3227 1.6831 2.7209
H 1.6738 -2.8072 -0.4470
N 3.1088 2.6796 -3.5241
N -0.4532 0.3609 0.5320
SMILES: NN[C@H]1CC[C@@H]2C[C@](Cl)(Oc3ncn[nH]3)CC[C@@H]2N[C@H]1CCO

21
C6H12N2S
H -3.0302 -0.9938 1.9908
C 0.7505 0.8614 -1.2204
C 0.5156 -0.6262 -1.3551
H 1.2765 -1.0485 -2.0138
H -0.4389 -0.7841 -1.8616
H -0.4566 -1.4374 1.8836
H 2.6063 0.7326 -0.0157
H 0.4188 1.4285 -2.0805
C 1.9551 1.4263 -0.5287
C 0.5907 1.6107 0.0847
H 0.2042 -2.4315 -0.2481
C -0.4491 -0.8171 0.9861
C 0.5075 -1.4042 -0.0423
N -1.7955 -0.7815 0.4643
N -2.7693 -0.2519 1.3554
H 2.4436 2.2848 -0.9646
H -2.3501 0.4973 1.9052
H 1.5053 -1.4321 0.3958
H 0.1489 2.5939 0.0172
S 0.1975 0.7845 1.6173
H -1.8309 -0.2116 -0.3695
SMILES: NN[C@H]1CC[C@@H]2C[C@@H]2S1

23
C7H14N2
C -0.7483 0.1064 1.6804
H -0.0806 2.5324 0.7801
H 0.9206 -1.3524 -2.0975
C -1.4254 0.7816 0.4872
H 1.2916 0.3762 0.9749
C -0.8161 0.1092 -0.7857
H -0.4185 -1.8862 -0.1124
C -0.7969 2.1314 0.0626
H -1.3595 -0.7266 2.0345
H -0.6052 0.7901 2.5174
N 1.2697 -1.1716 -1.1659
H 2.7642 -1.9777 -0.1485
H -1.5188 -0.2919 -1.5145
C -0.1707 1.4610 -1.1833
H -2.5102 0.7909 0.5660
H 1.5169 -3.0069 -0.3590
C 0.5666 -0.4300 1.1106
H -0.5272 1.8577 -2.1312
N 2.0793 -2.2949 -0.8205
H 1.0253 -1.1913 1.7403
H -1.5244 2.9072 -0.1664
C 0.1515 -0.9525 -0.2648
H 0.9163 1.4380 -1.2039
SMILES: NN[C@H]1CC[C@H]2CC[C@H]21

23
C7H14N2
H -1.3280 -2.5099 -0.5989
H 2.2183 1.6614 -1.4071
N 1.3773 2.0643 -1.8163
C -0.0044 -0.3319 -0.4332
H 0.4185 2.9930 -0.3718
H 0.5056 -1.1591 1.4402
C -0.3890 -1.0988 0.8088
N 0.3303 2.1047 -0.8470
C -1.3867 -0.1773 1.4834
H -2.3500 -0.2084 0.9738
C 0.4011 1.0185 0.1150
H 1.6654 -1.7682 -0.5614
H -1.5539 -0.3626 2.5430
C -0.6803 1.2027 1.2395
H 0.6474 -1.8222 -2.0244
H 1.4036 0.9511 0.5676
H 1.0791 1.4334 -2.5482
H -0.0947 -3.3199 0.4013
C 0.6574 -1.6330 -0.9536
H -0.9168 -0.1765 -1.0211
H -0.2146 1.5619 2.1561
C -0.3889 -2.3812 -0.0614
H -1.3965 1.9579 0.9158
SMILES: NN[C@H]1CC[C@H]2CC[C@@H]21

23
C7H14N2
N 0.8598 1.0310 1.4307
H -0.1724 0.2416 -1.6845
C 1.7646 -0.7086 -0.0879
C -0.5502 -1.1347 -0.1323
N 0.4179 2.3744 1.6164
H -2.0690 -1.1926 -1.7314
H 1.7557 0.9603 1.8943
H -2.0725 0.7443 0.6614
H -0.6113 -1.0958 0.9592
C -2.0012 -1.0044 -0.6600
H 2.5900 -0.6336 -0.7936
H -2.3504 1.2306 -1.0349
H 0.7944 -1.9918 -1.5905
H 0.7655 2.9630 0.8615
C 0.7436 -1.8216 -0.5143
C -0.3248 0.2829 -0.5995
H 2.1928 -0.9530 0.8856
C -1.8396 0.5280 -0.3806
H 1.5349 1.4494 -0.5250
H -0.5899 2.3733 1.5416
H -2.7896 -1.5404 -0.1377
C 1.0051 0.6612 0.0292
H 0.9468 -2.7634 -0.0075
SMILES: NN[C@H]1CC[C@@H]2CC[C@H]21